# Bond lengths and angles, calculated (isolated molecules, atoms numbered as in the SMILES, hydrogens last)

## FC(F)C(Cl)Cl

{"bond": "F1-C2", "length_angstrom": 1.350}
{"bond": "C2-F3", "length_angstrom": 1.350}
{"bond": "C2-C4", "length_angstrom": 1.521}
{"bond": "C4-Cl5", "length_angstrom": 1.761}
{"bond": "C4-Cl6", "length_angstrom": 1.761}

{"angle": "F1-C2-F3", "value_degrees": 107.4}
{"angle": "F1-C2-C4", "value_degrees": 109.0}
{"angle": "F3-C2-C4", "value_degrees": 108.9}
{"angle": "C2-C4-Cl5", "value_degrees": 109.2}
{"angle": "C2-C4-Cl6", "value_degrees": 109.2}
{"angle": "Cl5-C4-Cl6", "value_degrees": 111.2}

## O=CC(Cl)Cl

{"bond": "O1=C2", "length_angstrom": 1.200}
{"bond": "C2-C3", "length_angstrom": 1.517}
{"bond": "C3-Cl4", "length_angstrom": 1.767}
{"bond": "C3-Cl5", "length_angstrom": 1.767}

{"angle": "O1-C2-C3", "value_degrees": 122.0}
{"angle": "C2-C3-Cl4", "value_degrees": 108.1}
{"angle": "C2-C3-Cl5", "value_degrees": 108.0}
{"angle": "Cl4-C3-Cl5", "value_degrees": 111.5}

## O=[N+]([O-])C(Cl)Cl

{"bond": "O1=N2", "length_angstrom": 1.219}
{"bond": "N2-O3", "length_angstrom": 1.210}
{"bond": "N2-C4", "length_angstrom": 1.521}
{"bond": "C4-Cl5", "length_angstrom": 1.744}
{"bond": "C4-Cl6", "length_angstrom": 1.743}

{"angle": "O1-N2-O3", "value_degrees": 127.4}
{"angle": "O1-N2-C4", "value_degrees": 114.7}
{"angle": "O3-N2-C4", "value_degrees": 117.8}
{"angle": "N2-C4-Cl5", "value_degrees": 108.6}
{"angle": "N2-C4-Cl6", "value_degrees": 108.7}
{"angle": "Cl5-C4-Cl6", "value_degrees": 113.0}

## SC(Cl)Cl

{"bond": "S1-C2", "length_angstrom": 1.789}
{"bond": "C2-Cl3", "length_angstrom": 1.774}
{"bond": "C2-Cl4", "length_angstrom": 1.774}

{"angle": "S1-C2-Cl3", "value_degrees": 113.1}
{"angle": "S1-C2-Cl4", "value_degrees": 113.1}
{"angle": "Cl3-C2-Cl4", "value_degrees": 109.3}

## C#CC(=C=O)CCC(C)=O

{"bond": "C1#C2", "length_angstrom": 1.209}
{"bond": "C2-C3", "length_angstrom": 1.421}
{"bond": "C3=C4", "length_angstrom": 1.326}
{"bond": "C4=O5", "length_angstrom": 1.156}
{"bond": "C3-C6", "length_angstrom": 1.515}
{"bond": "C6-C7", "length_angstrom": 1.520}
{"bond": "C7-C8", "length_angstrom": 1.515}
{"bond": "C8-C9", "length_angstrom": 1.504}
{"bond": "C8=O10", "length_angstrom": 1.212}

{"angle": "C1-C2-C3", "value_degrees": 176.9}
{"angle": "C2-C3-C4", "value_degrees": 118.5}
{"angle": "C2-C3-C6", "value_degrees": 121.1}
{"angle": "C4-C3-C6", "value_degrees": 120.3}
{"angle": "C3-C4-O5", "value_degrees": 179.0}
{"angle": "C3-C6-C7", "value_degrees": 111.8}
{"angle": "C6-C7-C8", "value_degrees": 112.4}
{"angle": "C7-C8-C9", "value_degrees": 116.5}
{"angle": "C7-C8-O10", "value_degrees": 121.4}
{"angle": "C9-C8-O10", "value_degrees": 122.1}